Calculated bond strengths (gas phase, 298.15 K, ±0.5 kcal/mol)

CC(=O)NCN(C)C(=O)CC(F)(F)F:

bond: radicals formed; bond dissociation enthalpy (kcal/mol)
C-C: CC(=O)NCN(C)[C]=O + [CH2]C(F)(F)F; 86.4
C-N: [CH2]NC(C)=O + C[N]C(=O)CC(F)(F)F; 87.6
C-C: [CH3] + CN(CN[C]=O)C(=O)CC(F)(F)F; 89.7
C-N: CC(=O)NC[N]C(=O)CC(F)(F)F + [CH3]; 92.2
C-N: CC([NH])=O + [CH2]N(C)C(=O)CC(F)(F)F; 92.7
C-H: CC(=O)N[CH]N(C)C(=O)CC(F)(F)F + [H]; 93.6
C-H: [CH2]N(CNC(C)=O)C(=O)CC(F)(F)F + [H]; 93.6
C-N: C[N]CNC(C)=O + O=[C]CC(F)(F)F; 93.9
C-C: [CH2]C(=O)N(C)CNC(C)=O + F[C](F)F; 94.0
C-H: [CH2]C(=O)NCN(C)C(=O)CC(F)(F)F + [H]; 98.4
C-N: C[C]=O + CN(C[NH])C(=O)CC(F)(F)F; 99.3
C-H: CC(=O)NCN(C)C(=O)[CH]C(F)(F)F + [H]; 100.1
N-H: CC(=O)[N]CN(C)C(=O)CC(F)(F)F + [H]; 110.2
C-F: CC(=O)NCN(C)C(=O)C[C](F)F + [F]; 126.6

COC1CN(CO)CCO1:

C-N: COC1C[N]CCO1 + [CH2]O; 82.1
C-O: [CH3] + [O]C1CN(CO)CCO1; 84.3
C-O: C[O] + OCN1C[CH]OCC1; 90.3
C-O: [CH2]N1CCOC(OC)C1 + [OH]; 90.9
C-H: COC1CN(CO)[CH]CO1 + [H]; 93.3
C-H: COC1[CH]N(CO)CCO1 + [H]; 94.4
C-H: COC1CN([CH]O)CCO1 + [H]; 95.4
C-H: CO[C]1CN(CO)CCO1 + [H]; 95.5
C-H: COC1CN(CO)C[CH]O1 + [H]; 96.4
C-H: [CH2]OC1CN(CO)CCO1 + [H]; 97.1
O-H: COC1CN(C[O])CCO1 + [H]; 105.2